# Bond dissociation enthalpy by substituent (computed, isolated molecules, 298.15 K, machine-learned potential, ±0.6 kcal/mol)

substituent: molecule | product | bond dissociation enthalpy (kcal/mol)
cyano: N#Cc1cccnc1Cc1ccccc1 | N#Cc1cc[c]nc1Cc1ccccc1 + [H] | 107.7
carboxymethyl: O=C(O)Cc1cccnc1Cc1ccccc1 | O=C(O)Cc1cc[c]nc1Cc1ccccc1 + [H] | 107.4
bromo: Brc1cccnc1Cc1ccccc1 | Brc1cc[c]nc1Cc1ccccc1 + [H] | 107.8
hydroxymethyl: OCc1cccnc1Cc1ccccc1 | OCc1cc[c]nc1Cc1ccccc1 + [H] | 107.3
dimethylamino: CN(C)c1cccnc1Cc1ccccc1 | CN(C)c1cc[c]nc1Cc1ccccc1 + [H] | 107.4
methoxy: COc1cccnc1Cc1ccccc1 | COc1cc[c]nc1Cc1ccccc1 + [H] | 108.6
carboxy: O=C(O)c1cccnc1Cc1ccccc1 | O=C(O)c1cc[c]nc1Cc1ccccc1 + [H] | 107.2
2-oxopropyl: CC(=O)Cc1cccnc1Cc1ccccc1 | CC(=O)Cc1cc[c]nc1Cc1ccccc1 + [H] | 107.4
H: c1ccc(Cc2ccccn2)cc1 | [c]1cccc(Cc2ccccc2)n1 + [H] | 107.1
ethynyl: C#Cc1cccnc1Cc1ccccc1 | C#Cc1cc[c]nc1Cc1ccccc1 + [H] | 107.5
methylsulfonyl: CS(=O)(=O)c1cccnc1Cc1ccccc1 | CS(=O)(=O)c1cc[c]nc1Cc1ccccc1 + [H] | 107.4